## Proton affinities of COC(=O)C1CO1, calculated (isolated molecules, 298.15 K, ±0.019 eV)

{"ion_formed": "COC(=[OH+])C1CO1", "atom": "O", "proton_affinity_ev": 8.598}
{"ion_formed": "COC(=O)C1C[OH+]1", "atom": "O", "proton_affinity_ev": 8.272}
{"ion_formed": "C[OH+]C(=O)C1CO1", "atom": "O", "proton_affinity_ev": 7.775}